**Reaction enthalpies from bond strengths, calculated (isolated molecules, 298.15 K, bond dissociation enthalpies in kJ/mol, from a machine-learned potential, ±2 kJ/mol)**

FC(F)C1CCCSC1 + water, O -> OC(F)F + C1CCSCC1; broken C-C in FC(F)C1CCCSC1 392, O-H in water, O 496; formed C-O in OC(F)F 468, C-H in C1CCSCC1 411; ΔH 888 - 879 = 9 kJ/mol